Geometry (computed, gas phase, Å, at the energy minimum):

35
C8H18N4O5
N -2.17 -0.08 -2.45
H 1.03 -1.26 -2.26
H 2.92 2.57 0.13
N 0.98 2.25 -0.16
H -1.64 0.18 2.29
C -0.15 -0.05 0.06
H -1.17 -1.85 3.68
N -1.58 -0.24 -0.09
H -1.52 2.48 -0.27
C 0.58 -1.33 -0.40
C -1.21 1.82 -1.08
H 0.17 -2.16 0.18
H -3.17 0.85 -0.90
H 0.53 2.51 0.71
O -2.75 -1.15 -2.45
H 0.64 0.93 -1.71
H -0.24 0.37 3.34
H 0.39 -2.02 2.86
O 0.26 -1.57 -1.76
O -1.68 0.47 -3.42
H 2.31 1.35 1.05
N 2.30 1.77 0.13
H 2.37 -1.00 0.77
C -2.12 0.63 -1.08
C -0.63 -0.16 2.48
C 2.10 -1.36 -0.23
O 2.74 -0.63 -1.25
H -1.11 -2.22 1.96
O 0.23 0.24 1.41
C 0.16 1.23 -0.78
H -1.88 -1.20 -0.20
C -0.62 -1.65 2.75
H -1.24 2.38 -2.02
H 2.74 0.30 -0.96
H 2.43 -2.39 -0.32

Structure: CCO[C@@]1([C@@H](O)CO)N[C@H]([N+](=O)[O-])C[C@H]1NN

26
C10H12N2O2
N -2.11 -0.44 -0.38
H -1.58 -2.13 -2.15
C 0.76 1.42 1.61
C 0.07 1.43 0.39
C 2.09 1.01 1.67
C -1.31 -1.40 -0.16
H 0.22 1.01 -1.71
C 0.75 1.02 -0.76
C 2.07 0.60 -0.70
O 0.76 -1.87 -2.63
C -1.04 -2.39 -1.24
H 2.57 0.27 -1.60
H 3.77 0.26 0.56
H -1.25 -3.41 -0.92
C -2.26 0.54 0.68
H -1.67 2.14 -0.63
H -1.96 0.14 1.66
H -1.61 2.55 1.09
H -0.78 -1.54 0.79
H 0.26 1.73 2.51
C -1.39 1.77 0.36
O 1.17 -2.80 -0.71
C 2.75 0.59 0.51
H -3.30 0.84 0.73
N 0.42 -2.36 -1.57
H 2.61 1.01 2.61

Structure: O=[N+]([O-])C/C=N/CCc1ccccc1

26
C10H12N2O2
C -0.19 1.23 0.76
H 1.68 1.75 1.67
H -0.88 2.28 -0.98
H -2.07 -0.97 2.54
C 0.45 -1.34 -1.09
C 1.62 -1.32 -0.14
H 3.03 1.50 -0.40
C 1.20 1.79 0.69
O 0.35 -3.65 -1.25
H 0.17 0.06 2.52
N 2.33 -0.33 0.21
H -3.72 -0.40 0.78
C -1.14 1.56 -0.21
C -1.81 -0.27 1.76
O 0.69 -2.53 -3.08
N 0.49 -2.61 -1.87
H 1.84 -2.28 0.32
C -0.55 0.32 1.75
C -2.40 0.98 -0.21
H 1.17 2.83 0.36
H 1.59 1.01 -1.29
C 2.07 1.00 -0.31
C -2.74 0.06 0.78
H -0.49 -1.37 -0.53
H -3.12 1.25 -0.97
H 0.44 -0.53 -1.81

Structure: O=[N+]([O-])C/C=N\CCc1ccccc1

20
C8H10N2
H -0.46 1.17 -4.26
C -0.33 0.83 -3.25
C -0.10 -0.33 -1.52
N -0.42 -0.43 -2.85
C 0.72 0.56 1.69
H 1.17 -1.17 -0.04
H 0.51 1.40 2.35
C 0.09 -0.78 2.25
H 1.80 0.47 1.57
C 0.00 0.60 0.35
H 0.87 -1.39 2.71
H -0.64 -0.56 3.02
C -0.58 -1.57 1.06
C 0.12 -0.88 -0.10
H 0.16 2.70 -2.37
N -0.00 1.72 -2.24
H -0.38 -2.64 1.13
C 0.19 0.94 -1.13
H -1.66 -1.42 1.04
H -1.05 0.78 0.58

Structure: c1nc2c([nH]1)[C@@H]1CCC[C@@H]21

26
C6H16N4
C -1.02 -0.97 0.10
H 1.78 0.73 2.51
N -1.23 0.23 -0.70
C -0.05 -0.68 1.23
C 2.19 0.04 1.77
H -1.98 -1.29 0.51
H 0.61 1.79 0.51
H -1.95 1.52 -3.06
N 2.67 -1.13 2.47
N 1.23 -0.23 0.70
H -3.04 -0.54 -1.30
C 0.05 0.68 -1.23
H -0.11 1.60 -1.80
H 0.10 -1.59 1.81
H 3.04 0.53 1.30
H -0.49 0.09 1.90
H -0.61 -1.79 -0.50
H -2.95 1.83 -1.81
C -2.19 -0.04 -1.77
N -2.67 1.12 -2.47
H 1.97 1.29 -0.51
H 0.49 -0.07 -1.90
H 2.97 -1.83 1.80
H -1.77 -0.74 -2.51
H 1.95 -1.53 3.04
C 1.01 0.97 -0.10

Structure: NCN1CCN(CN)CC1

30
C11H13F3N2O
C -2.25 -1.02 -3.65
H 0.79 -2.12 -0.13
C 0.73 0.52 1.94
H -0.26 -0.27 -3.29
C -1.25 -0.27 -2.81
C 0.06 1.54 1.05
C 0.82 -0.83 1.57
H -1.95 -2.06 -3.78
C -0.25 -0.31 -0.66
C 1.51 -1.64 2.45
C 2.02 -1.08 3.61
H -1.56 0.77 -2.68
H -2.33 -0.56 -4.64
H -3.23 -1.00 -3.18
N 1.22 1.00 3.09
H -1.26 1.60 -0.66
H 0.63 0.02 -1.22
F 0.52 3.23 -0.53
O -1.16 -0.93 -1.55
F 2.00 1.68 -0.33
C 1.10 2.41 0.35
H -0.76 -1.89 0.64
H 2.57 -1.66 4.33
H 1.64 -2.70 2.25
C -0.89 0.87 0.06
H -0.49 2.23 1.69
F 1.77 3.17 1.21
C 0.15 -1.38 0.34
H -1.75 0.49 0.61
N 1.86 0.21 3.93

Structure: CCO[C@@H]1Cc2ccnnc2[C@@H](C(F)(F)F)C1